# Conformers of NN[C@@H]1[C@@H](CCO)C[C@@H](N)[C@H]1F, calculated (isolated molecules, atoms numbered as in the SMILES, hydrogens last, ±0.4 kJ/mol)

conformer: shape, ΔE (kJ/mol)
- 1: H13-N1-N2-C3 95°; N1-N2-C3-C4 74°; C3-C4-C5-C6 -50°; C4-C5-C6-O7 -50°; C5-C6-O7-H22 75°, 0.00
- 2: H13-N1-N2-C3 76°; N1-N2-C3-C4 -73°; C3-C4-C5-C6 -68°; C4-C5-C6-O7 -58°; C5-C6-O7-H22 -169°, 8.05
- 3: H13-N1-N2-C3 -88°; N1-N2-C3-C4 -164°; C3-C4-C5-C6 -178°; C4-C5-C6-O7 64°; C5-C6-O7-H22 -71°, 9.30
- 4: H13-N1-N2-C3 29°; N1-N2-C3-C4 -164°; C3-C4-C5-C6 -176°; C4-C5-C6-O7 -179°; C5-C6-O7-H22 -61°, 10.10
- 5: H13-N1-N2-C3 -149°; N1-N2-C3-C4 69°; C3-C4-C5-C6 -64°; C4-C5-C6-O7 179°; C5-C6-O7-H22 58°, 11.06